## Proton affinities, calculated (isolated molecules, 298.15 K, ±2 kJ/mol)

### N#Cc1ccc2c(C(=O)O)c[nH]c2c1

ion formed                       atom  proton affinity (kJ/mol)
N#Cc1ccc2c(C(O)=[OH+])c[nH]c2c1  O     835.2
[NH+]#Cc1ccc2c(C(=O)O)c[nH]c2c1  N     834.9

### N#Cc1ccc2c(C=O)c[nH]c2c1

ion formed                    atom  proton affinity (kJ/mol)
N#Cc1ccc2c(C=[OH+])c[nH]c2c1  O     868.6
[NH+]#Cc1ccc2c(C=O)c[nH]c2c1  N     830.2

### N#Cc1ccc2c(CN)c[nH]c2c1

ion formed                    atom  proton affinity (kJ/mol)
N#Cc1ccc2c(C[NH3+])c[nH]c2c1  N     913.8

### N#Cc1ccc2c(CO)c[nH]c2c1

ion formed                   atom  proton affinity (kJ/mol)
[NH+]#Cc1ccc2c(CO)c[nH]c2c1  N     847.3

### N#Cc1ccc2c(Cc3ccccc3)c[nH]c2c1

ion formed                          atom  proton affinity (kJ/mol)
[NH+]#Cc1ccc2c(Cc3ccccc3)c[nH]c2c1  N     854.8

### N#Cc1ccc2c(Cl)c[nH]c2c1

ion formed                   atom  proton affinity (kJ/mol)
[NH+]#Cc1ccc2c(Cl)c[nH]c2c1  N     835.1

### N#Cc1ccc2c(N)c[nH]c2c1

ion formed                   atom  proton affinity (kJ/mol)
N#Cc1ccc2c([NH3+])c[nH]c2c1  N     870.6
[NH+]#Cc1ccc2c(N)c[nH]c2c1   N     853.8